## Reaction enthalpies from bond strengths, computed (gas phase, 298.15 K, bond dissociation enthalpies in kJ/mol, machine-learned potential, ±2 kJ/mol)

CC(CBr)CC#N + ClCl → CC(CC#N)C(Cl)Br + Cl; broken C-H in CC(CBr)CC#N 416, Cl-Cl in ClCl 242; formed C-Cl in CC(CC#N)C(Cl)Br 335, H-Cl in Cl 431; ΔH 658 - 766 = -108 kJ/mol